## Conformers, computed (isolated molecules, atoms numbered as in the SMILES, hydrogens last, machine-learned potential, ±0.1 kcal/mol)

### O/N=C/c1c(NC[C@H]2CCOC2)ccc2c(C(F)(F)F)n[nH]c12

conformer: shape, relative energy (kcal/mol)
1: H24-O1-N2-C3 177°; N2-C3-C4-C5 0°; C4-C5-N6-C7 177°; C5-N6-C7-C8 174°; N6-C7-C8-C9 -62°; hydrogen bond N6-H···N2 1.87 Å, 0.00
2: H24-O1-N2-C3 179°; N2-C3-C4-C5 179°; C4-C5-N6-C7 159°; C5-N6-C7-C8 -62°; N6-C7-C8-C9 -177°; hydrogen bond N22-H···N2 2.22 Å, 1.25
3: H24-O1-N2-C3 180°; N2-C3-C4-C5 -174°; C4-C5-N6-C7 173°; C5-N6-C7-C8 178°; N6-C7-C8-C9 176°; hydrogen bond N22-H···N2 2.25 Å, 1.32
4: H24-O1-N2-C3 -179°; N2-C3-C4-C5 -177°; C4-C5-N6-C7 -153°; C5-N6-C7-C8 59°; N6-C7-C8-C9 59°; hydrogen bond N22-H···N2 2.21 Å, 1.62
5: H24-O1-N2-C3 -180°; N2-C3-C4-C5 -174°; C4-C5-N6-C7 171°; C5-N6-C7-C8 -178°; N6-C7-C8-C9 -178°; hydrogen bond N22-H···N2 2.24 Å, 2.03

### O/N=C\c1c(NC[C@H]2CCOC2)ccc2c(C(F)(F)F)n[nH]c12

1: H24-O1-N2-C3 175°; N2-C3-C4-C5 -147°; C4-C5-N6-C7 176°; C5-N6-C7-C8 176°; N6-C7-C8-C9 177°; hydrogen bond N22-H···O1 2.08 Å, 0.00
2: H24-O1-N2-C3 174°; N2-C3-C4-C5 -147°; C4-C5-N6-C7 170°; C5-N6-C7-C8 -69°; N6-C7-C8-C9 -180°; hydrogen bond N22-H···O1 2.08 Å, 0.02
3: H24-O1-N2-C3 -175°; N2-C3-C4-C5 148°; C4-C5-N6-C7 -175°; C5-N6-C7-C8 -177°; N6-C7-C8-C9 64°; hydrogen bond N22-H···O1 2.07 Å, 0.10
4: H24-O1-N2-C3 175°; N2-C3-C4-C5 -147°; C4-C5-N6-C7 174°; C5-N6-C7-C8 -178°; N6-C7-C8-C9 -178°; hydrogen bond N22-H···O1 2.08 Å, 0.71
5: H24-O1-N2-C3 -175°; N2-C3-C4-C5 147°; C4-C5-N6-C7 -174°; C5-N6-C7-C8 178°; N6-C7-C8-C9 65°; hydrogen bond N22-H···O1 2.08 Å, 0.86

### O/N=C/c1c(O)ccc2ncncc12

1: H15-O1-N2-C3 180°; N2-C3-C4-C5 0°; C4-C5-O6-H17 0°; hydrogen bond O6-H···N2 1.77 Å, 0.00
2: H15-O1-N2-C3 179°; N2-C3-C4-C5 174°; C4-C5-O6-H17 180°, 6.63
3: H15-O1-N2-C3 179°; N2-C3-C4-C5 147°; C4-C5-O6-H17 -12°, 7.57

### O/N=C\c1c(O)ccc2ncncc12

1: H15-O1-N2-C3 -179°; N2-C3-C4-C5 -46°; C4-C5-O6-H17 28°; hydrogen bond O6-H···O1 1.74 Å, 0.00
2: H15-O1-N2-C3 178°; N2-C3-C4-C5 -125°; C4-C5-O6-H17 -179°, 4.35